Reaction thermochemistry, calculated (gas phase, 298.15 K, ±0.8 kcal/mol):

reaction: type | reaction enthalpy (kcal/mol)
CC(=O)c1ncco1 + ClCl = CC(=O)c1ncc(Cl)o1 + Cl: chlorination of the aromatic ring | -25.0
CC(=O)c1ncco1 + O = CC(O)(O)c1ncco1: hydration of the carbonyl group | -4.6
CC(C)(C)c1coc(-c2ccccc2)n1 + C = CC(C)C + Cc1coc(-c2ccccc2)n1: exchange of groups with methane | 5.2
CC(C)(C)c1coc(-c2ccccc2)n1 + O[N+](=O)[O-] = CC(C)(C)c1nc(-c2ccccc2)oc1[N+](=O)[O-] + O: nitration of the aromatic ring with nitric acid | -21.9
CC(C)(C)c1coc(C#N)n1 + ClCl = CC(C)(C)c1nc(C#N)oc1Cl + Cl: chlorination of the aromatic ring | -23.1
CC(C)(C)c1coc(C#N)n1 + O[N+](=O)[O-] = CC(C)(C)c1nc(C#N)oc1[N+](=O)[O-] + O: nitration of the aromatic ring with nitric acid | -17.6